Computed conformers of C=C(C)CNC(=O)[C@@H](N)S (isolated molecules, atoms numbered as in the SMILES, hydrogens last, machine-learned potential, ±0.4 kJ/mol):

| conformer | shape | ΔE (kJ/mol) |
| --- | --- | --- |
| 1 | C1-C2-C4-N5 119°; C2-C4-N5-C6 103°; C4-N5-C6-O7 1°; N5-C6-C8-N9 18°; C6-C8-N9-H20 83° | 0.0 |
| 2 | C1-C2-C4-N5 -121°; C2-C4-N5-C6 -100°; C4-N5-C6-O7 -3°; N5-C6-C8-N9 14°; C6-C8-N9-H20 -160° | 0.3 |
| 3 | C1-C2-C4-N5 0°; C2-C4-N5-C6 -98°; C4-N5-C6-O7 -5°; N5-C6-C8-N9 14°; C6-C8-N9-H20 82° | 1.8 |
| 4 | C1-C2-C4-N5 -117°; C2-C4-N5-C6 90°; C4-N5-C6-O7 2°; N5-C6-C8-N9 18°; C6-C8-N9-H20 -160° | 5.6 |
| 5 | C1-C2-C4-N5 122°; C2-C4-N5-C6 102°; C4-N5-C6-O7 2°; N5-C6-C8-N9 -144°; C6-C8-N9-H20 -39° | 5.7 |